Isomers of C8H7FN2OS, calculated (isolated molecules, 298.15 K, machine-learned potential, ±0.6 kcal/mol)

isomer	enthalpy above the lowest of these (kcal/mol)
O=CNC(=S)Nc1ccc(F)cc1	0.0
OCCc1cnc(F)c2scnc12	6.5
O[C@H](F)Cc1cccc2nnsc12	17.6
C#CCSCOc1cncnc1F	69.5